Enthalpies of isomers of C10H15ClN4O2, computed (isolated molecules, 298.15 K, machine-learned potential, ±3 kJ/mol):

isomer,enthalpy above the lowest of these (kJ/mol)
NC(=O)n1ccnc1CO[C@H]1CC[C@H](Cl)NC1,0.0
COCCNc1cc(NN)c(Cl)c(C(C)=O)n1,192.2